Bond dissociation enthalpies (computed, gas phase, 298.15 K, machine-learned potential, ±0.5 kcal/mol)

**N#Cc1ccc(C2CCN2)cc1**

bond: radicals formed | bond dissociation enthalpy (kcal/mol)
C-H: N#Cc1ccc([C]2CCN2)cc1 + hydrogen atom, [H] | 79.5
C-H: N#Cc1ccc(C2C[CH]N2)cc1 + hydrogen atom, [H] | 94.7
N-H: N#Cc1ccc(C2CC[N]2)cc1 + hydrogen atom, [H] | 95.6
C-C: N#Cc1cc[c]cc1 + [CH]1CCN1 | 102.0
C-H: N#Cc1ccc(C2[CH]CN2)cc1 + hydrogen atom, [H] | 102.2
C-H: N#Cc1[c]cc(C2CCN2)cc1 + hydrogen atom, [H] | 114.1
C-H: N#Cc1c[c]c(C2CCN2)cc1 + hydrogen atom, [H] | 114.6
C-C: [C]#N + [c]1ccc(C2CCN2)cc1 | 134.5

**COC(=O)CCCCC(C)C**

C-C: [CH2]C(=O)OC + [CH2]CCC(C)C | 86.1
C-C: [CH2]CCCC(=O)OC + isopropyl radical, C[CH]C | 87.2
C-O: methyl radical, [CH3] + CC(C)CCCCC([O])=O | 87.4
C-C: C[CH]CCCCC(=O)OC + methyl radical, [CH3] | 87.8
C-C: [CH2]CC(=O)OC + [CH2]CC(C)C | 89.2
C-C: [CH2]CCC(=O)OC + [CH2]C(C)C | 89.2
C-H: COC(=O)[CH]CCCC(C)C + hydrogen atom, [H] | 94.0
C-C: CO[C]=O + [CH2]CCCC(C)C | 94.1
C-H: COC(=O)CCCC[C](C)C + hydrogen atom, [H] | 97.2
C-H: COC(=O)CC[CH]CC(C)C + hydrogen atom, [H] | 98.8
C-H: COC(=O)C[CH]CCC(C)C + hydrogen atom, [H] | 99.2
C-H: COC(=O)CCC[CH]C(C)C + hydrogen atom, [H] | 99.7
C-O: methoxy radical, C[O] + CC(C)CCCC[C]=O | 100.4
C-H: [CH2]OC(=O)CCCCC(C)C + hydrogen atom, [H] | 100.5
C-H: [CH2]C(C)CCCCC(=O)OC + hydrogen atom, [H] | 102.2